**Geometry of O=C([C@H]1C[C@@H]1C(F)(F)CCC(F)F)[C@H]1SCSC[C@H]1OC(F)(F)F, C13H15F7O2S2 (computed, isolated molecules, Å, at the energy minimum)**

Rotational constants (GHz): 0.285, 0.120, 0.095

39
O=C([C@H]1C[C@@H]1C(F)(F)CCC(F)F)[C@H]1SCSC[C@H]1OC(F)(F)F C13H15F7O2S2
S 0.647 -2.031 -0.325
C -1.966 1.557 2.238
F 4.726 0.137 -0.377
F 5.141 -0.075 -2.471
O 0.108 1.160 -1.476
H 0.399 3.199 0.299
H -1.726 -0.922 1.035
H -1.820 -1.211 2.768
F -2.611 2.722 2.542
H -3.651 0.734 1.267
C -3.006 0.469 2.105
H -0.848 -1.188 -2.018
H -4.185 -2.047 2.446
H -3.611 0.495 3.013
H -0.845 -2.957 -1.886
C -0.216 -2.069 -1.910
C -2.396 -0.908 1.894
C -1.118 1.787 1.023
H 1.091 0.171 -3.318
H 2.244 -0.447 0.302
H 0.526 0.453 1.708
H 2.523 -0.672 -3.935
H -1.675 1.899 0.103
C 4.476 0.672 -1.582
F 4.977 1.892 -1.605
C 2.463 -0.525 -1.814
C 0.142 2.565 1.133
S 0.885 -2.232 -3.322
C 1.587 -0.495 -0.568
C -3.451 -1.948 1.647
C 0.199 1.069 0.883
F -4.129 -1.660 0.499
F -2.867 -3.161 1.464
H 3.179 -1.339 -1.699
O 3.168 0.744 -1.848
H 0.449 2.897 2.113
C 1.764 -0.665 -3.155
F -1.163 1.287 3.315
C 0.589 0.645 -0.486